**Enthalpies of isomers, computed (gas phase, 298.15 K)**

**C6H11ClNP (±1.7 kJ/mol)**

isomer	ΔH relative to the lowest isomer listed (kJ/mol)
CP(C)/N=C/C=C/CCl	63.9
CP(C)[C@@H](Cl)CCC#N	1.5
CP(C)[C@@H](C#N)CCCl	0.0

**C5H9ClO (±0.7 kJ/mol)**

isomer	ΔH relative to the lowest isomer listed (kJ/mol)
OCC/C=C/CCl	0.0
OCC/C=C\CCl	3.4

**C10H8O (±0.9 kJ/mol)**

isomer	ΔH relative to the lowest isomer listed (kJ/mol)
C#C/C=C/Oc1ccccc1	0.0
C#C/C=C\Oc1ccccc1	1.0